Computed positions (Å) and forces (eV/Å, ±0.009), one bond to hydrogen stretched or pressed. Atoms in the order of the SMILES, hydrogens last

| molecule | bond | relaxed length (Å) | length (Å) | force on H, away from its neighbour (eV/Å) | energy above the relaxed shape (eV) |
| --- | --- | --- | --- | --- | --- |
| CS(=O)(=O)CO/C=C\[SiH3] | C8–H16 | 1.082 | 0.995 | 3.915 | 0.156 |

**CS(=O)(=O)CO/C=C\[SiH3]**

| atom | x (Å) | y (Å) | z (Å) | Fx (eV/Å) | Fy (eV/Å) | Fz (eV/Å) |
| --- | --- | --- | --- | --- | --- | --- |
| C1 | -0.152 | -2.167 | -0.986 | 0.008 | -0.024 | 0.004 |
| S2 | -1.230 | -1.789 | 0.356 | 0.017 | 0.000 | 0.031 |
| O3 | -1.598 | -2.998 | 1.031 | -0.001 | -0.012 | -0.005 |
| O4 | -2.232 | -0.881 | -0.117 | -0.014 | 0.015 | -0.009 |
| C5 | -0.170 | -0.879 | 1.488 | -0.007 | -0.007 | -0.008 |
| O6 | 0.412 | 0.237 | 0.882 | -0.020 | 0.013 | 0.001 |
| C7 | -0.384 | 1.350 | 0.762 | 0.079 | -0.107 | 0.002 |
| C8 | -0.003 | 2.357 | -0.019 | 2.286 | -3.001 | 0.057 |
| Si9 | 1.534 | 2.294 | -1.054 | -0.003 | -0.033 | 0.013 |
| H10 | 0.267 | -1.241 | -1.370 | -0.003 | 0.009 | -0.004 |
| H11 | 0.622 | -2.848 | -0.642 | -0.005 | 0.013 | -0.003 |
| H12 | -0.775 | -2.647 | -1.737 | 0.002 | 0.002 | -0.002 |
| H13 | -0.819 | -0.623 | 2.330 | 0.001 | -0.004 | 0.005 |
| H14 | 0.624 | -1.545 | 1.815 | -0.004 | 0.004 | -0.003 |
| H15 | -1.296 | 1.323 | 1.347 | 0.000 | 0.011 | -0.010 |
| H16 | -0.605 | 3.149 | -0.032 | -2.353 | 3.128 | -0.070 |
| H17 | 2.753 | 2.315 | -0.225 | 0.011 | -0.001 | 0.001 |
| H18 | 1.552 | 3.462 | -1.955 | -0.002 | -0.003 | 0.004 |
| H19 | 1.554 | 1.063 | -1.871 | 0.007 | -0.003 | -0.006 |